Calculated enthalpies of isomers (gas phase, 298.15 K)

**C12H10F3NO2 (±3 kJ/mol)**

isomer                                            relative enthalpy (kJ/mol)
C=CCC(=O)O/N=C/c1ccc(C(F)(F)F)cc1                 302
C#CCN[C@@H](C(=O)O)c1ccc(C(F)(F)F)cc1             252
O=C1N[C@@H]([C@@H]2CO2)[C@@H]1c1ccc(C(F)(F)F)cc1  250
O=C1N[C@@H](c2ccc(C(F)(F)F)cc2)[C@@H]1[C@H]1CO1   247
C#CC[C@@H](Nc1ccc(C(F)(F)F)cc1)C(=O)O             226
N#Cc1ccc([C@@H](CC=O)COC(F)(F)F)cc1               159
N#Cc1ccc(C[C@@H](CC=O)OC(F)(F)F)cc1               149
N#C[C@@H](CC(=O)O)Cc1ccc(C(F)(F)F)cc1             61
N#CCC[C@@H](C(=O)O)c1ccc(C(F)(F)F)cc1             60
N#CC[C@@H](Cc1ccc(C(F)(F)F)cc1)C(=O)O             59
Cc1ccc([C@@H]2C(=O)NC(=O)[C@H]2C(F)(F)F)cc1       4
O=C1NC(=O)[C@@H](C(F)(F)F)[C@@H]1Cc1ccccc1        0

**C9H16OSi (±2 kJ/mol)**

isomer                                 relative enthalpy (kJ/mol)
C=C[C@@H]([SiH3])OC/C=C/C1CC1          298
C=C[C@@H]([SiH3])C[C@H](C=C)[C@H]1CO1  278
C=C[C@@H]([SiH3])C[C@@H](C=C)C(C)=O    155
C=C(/C=C/[C@@H]1CO1)[Si](C)(C)C        128
C=C(/C=C/C(C)=O)[Si](C)(C)C            0

**C18H25NO4S (±4 kJ/mol)**

isomer                                                    relative enthalpy (kJ/mol)
O=S(=O)(c1cccc(/C=N/O)c1)[C@@H]1COC[C@@H]2CCCCC[C@@H]2C1  100
CCc1c(SC)cc(/C=N/O)cc1C(=O)OC1(CCO)CCCC1                  0

**C5H7NO4S (±2 kJ/mol)**

isomer                 relative enthalpy (kJ/mol)
COc1cc(S(C)(=O)=O)on1  27
CS(=O)(=O)c1cc(CO)no1  5
CS(=O)(=O)c1cc(CO)on1  0

**C4H8OSi (±1.2 kJ/mol)**

isomer                relative enthalpy (kJ/mol)
C#CCOC[SiH3]          226
C#CC[C@@H](O)[SiH3]   173
O=C([SiH3])C1CC1      97
C=CC[SiH2]C=O         77
CC#CCO[SiH3]          67
C=C[C@@H]([SiH3])C=O  63
O=C1CC[C@@H]1[SiH3]   49
CC#C[SiH2]OC          0

**C9H7NO2S (±2 kJ/mol)**

isomer                  relative enthalpy (kJ/mol)
CC(=O)c1ccc(O)c2scnc12  20
COC(=O)c1ccc2ncsc2c1    0

**C14H21N5O2S2 (±1.4 kJ/mol)**

isomer                                             relative enthalpy (kJ/mol)
CC(=O)N[C@@]1(NC(=O)N[C@H]2CCCSCS2)CCc2nc[nH]c21   8
CC(=O)N[C@@]1(NC(=O)N[C@@H]2CCCSCS2)CCc2nc[nH]c21  0

**C11H15F2N5O3S (±1.3 kJ/mol)**

isomer                                                 relative enthalpy (kJ/mol)
N[C@@H]1CCC[C@@H](C(F)F)C[C@@H]1N(C(=O)O)C(=O)c1nnns1  14
N[C@@H]1CCC[C@H](C(F)F)C[C@@H]1N(C(=O)O)C(=O)c1nnns1   13
N[C@@H]1CCC[C@@H](C(F)F)C[C@H]1N(C(=O)O)C(=O)c1nnns1   6
N[C@@H]1CCC[C@H](C(F)F)C[C@H]1N(C(=O)O)C(=O)c1nnns1    0